Calculated geometry and vibrations (gas phase, Å, at the energy minimum)

O=S(=O)([C@H]1CCOC1)[C@@H]1CC[C@@H](C#Cc2ncno2)CS1, C13H16N2O4S2:

Vibrational wavenumbers, cm⁻¹: 4, 17, 27, 31, 48, 51, 81, 96, 135, 140, 173, 176, 211, 234, 248, 279, 288, 318, 339, 362, 376, 396, 434, 456, 506, 514, 523, 589, 623, 646, 648, 649, 712, 748, 763, 783, 798, 833, 865, 882, 922, 926, 941, 949, 955, 970, 974, 978, 1000, 1029, 1048, 1064, 1075, 1084, 1090, 1118, 1137, 1144, 1171, 1186, 1199, 1214, 1227, 1250, 1258, 1260, 1264, 1290, 1297, 1301, 1307, 1312, 1331, 1334, 1353, 1371, 1374, 1385, 1395, 1410, 1467, 1487, 1490, 1497, 1507, 1512, 1527, 1602, 2313, 3025, 3029, 3034, 3045, 3049, 3054, 3056, 3079, 3098, 3108, 3112, 3120, 3130, 3141, 3151, 3275
Zero-point energy: 758 kJ/mol
Entropy at 298.15 K (vibrations below 60 cm^-1 counted as 60): 615.2 J/(mol K)
Rotational constants (GHz): 0.889, 0.081, 0.080

37
O=S(=O)([C@H]1CCOC1)[C@@H]1CC[C@@H](C#Cc2ncno2)CS1 C13H16N2O4S2
C -2.693 -3.499 6.447
S 0.677 0.722 -2.658
N -1.877 -2.841 5.564
O -0.491 0.995 -3.443
H 4.128 1.502 -3.266
H 2.984 1.103 -1.204
O -3.921 -3.130 4.764
C 1.521 2.260 -2.381
O 3.243 3.351 -3.548
C 2.850 2.099 -1.623
C -0.954 -1.751 0.164
C -0.583 -1.154 -1.189
H -0.048 -1.959 0.740
H 0.065 -1.850 -1.724
C -2.685 -2.648 4.564
C 1.939 2.847 -3.751
H -1.842 1.149 1.878
H 1.944 2.068 -4.519
H 1.296 3.661 -4.070
H -1.457 -2.705 0.010
C -2.190 -1.484 2.267
C 3.884 2.408 -2.704
H -2.370 -3.834 7.417
H 0.817 2.908 -1.863
O 1.634 -0.248 -3.113
C -2.412 -2.013 3.329
N -3.912 -3.701 6.037
H -2.787 -0.654 0.448
H 1.067 0.042 -0.453
C -1.861 -0.837 0.999
H 2.899 2.830 -0.819
H 4.795 2.861 -2.324
S -0.883 1.436 -0.244
C 0.149 0.174 -1.031
C -1.194 0.514 1.277
H -1.474 -0.988 -1.796
H -0.261 0.367 1.823

O=CCSc1ncc(F)nc1S[C@H]1C[C@@H]1Cl, C9H8ClFN2OS2:

Vibrational wavenumbers, cm⁻¹: 19, 26, 38, 43, 70, 80, 100, 129, 194, 200, 223, 254, 292, 320, 354, 357, 371, 404, 468, 472, 478, 527, 632, 676, 686, 705, 719, 728, 770, 811, 895, 911, 932, 948, 966, 996, 1024, 1061, 1078, 1078, 1102, 1127, 1170, 1198, 1231, 1241, 1253, 1256, 1296, 1346, 1354, 1410, 1426, 1446, 1477, 1571, 1596, 1777, 2970, 3077, 3152, 3153, 3197, 3208, 3219, 3251
Zero-point energy: 422 kJ/mol
Entropy at 298.15 K (vibrations below 60 cm^-1 counted as 60): 546.4 J/(mol K)
Rotational constants (GHz): 0.725, 0.204, 0.165

24
O=CCSc1ncc(F)nc1S[C@H]1C[C@@H]1Cl C9H8ClFN2OS2
S 1.004 -0.312 1.510
N -1.124 -0.328 -1.851
Cl 0.693 3.813 2.796
O -1.088 -4.574 -3.065
C -0.986 -3.474 -2.582
H 1.084 -3.261 -3.070
H -2.592 1.023 -2.448
C -0.260 -0.641 -0.900
C -0.148 0.148 0.271
C 0.272 -2.648 -2.688
H 2.037 2.424 1.406
C -1.885 0.759 -1.677
C -1.751 1.506 -0.524
C 0.812 1.040 2.635
H 2.973 0.934 3.201
F -2.510 2.582 -0.347
H -1.813 -3.009 -2.023
C 1.499 2.333 2.337
H 0.105 -1.789 -3.337
H 1.891 1.751 4.431
S 0.785 -2.047 -1.065
C 2.046 1.448 3.407
N -0.907 1.222 0.443
H -0.139 1.101 3.140

OC/C=C/C=C/C=C/[C@H]1CO1, C9H12O2:

Vibrational wavenumbers, cm⁻¹: 32, 52, 75, 81, 140, 158, 192, 231, 255, 300, 327, 358, 437, 451, 492, 556, 571, 802, 827, 857, 865, 896, 949, 951, 960, 988, 1026, 1048, 1096, 1111, 1139, 1157, 1164, 1173, 1186, 1215, 1239, 1275, 1279, 1320, 1321, 1328, 1335, 1376, 1421, 1440, 1512, 1528, 1646, 1694, 1702, 3022, 3093, 3108, 3136, 3139, 3142, 3145, 3150, 3153, 3158, 3204, 3833
Zero-point energy: 501 kJ/mol
Entropy at 298.15 K (vibrations below 60 cm^-1 counted as 60): 457.3 J/(mol K)
Rotational constants (GHz): 7.859, 0.229, 0.228

23
OC/C=C/C=C/C=C/[C@H]1CO1 C9H12O2
H 0.420 1.376 -1.020
H -4.571 -1.845 1.994
C 2.874 0.535 -1.772
C -0.150 -0.233 0.207
H 5.170 1.086 -0.825
H 4.319 -0.132 -3.198
C -2.313 -0.380 1.363
H 0.139 -1.193 0.623
C 4.222 -0.004 -2.121
H -1.744 1.236 0.154
C -1.456 0.273 0.565
H 2.302 -1.049 -0.524
C 2.017 -0.093 -0.953
O 5.266 0.894 -1.760
H 4.363 -0.981 -1.651
H -5.768 -0.460 1.833
H 2.607 1.495 -2.202
C 0.709 0.417 -0.602
C -3.646 0.134 1.704
H -2.041 -1.337 1.795
H -3.894 1.114 1.312
C -4.750 -0.777 2.018
O -4.076 -0.077 3.059

OC/C=C/C=C/C=C\[C@H]1CO1, C9H12O2:

Vibrational wavenumbers, cm⁻¹: 33, 52, 65, 84, 117, 157, 214, 236, 279, 301, 331, 354, 413, 494, 523, 549, 658, 773, 826, 842, 852, 888, 948, 953, 958, 992, 1023, 1046, 1052, 1095, 1118, 1157, 1159, 1172, 1183, 1211, 1248, 1271, 1284, 1320, 1324, 1335, 1369, 1380, 1421, 1472, 1512, 1527, 1638, 1689, 1697, 3022, 3093, 3108, 3136, 3146, 3152, 3153, 3160, 3170, 3180, 3204, 3834
Zero-point energy: 502 kJ/mol
Entropy at 298.15 K (vibrations below 60 cm^-1 counted as 60): 458.8 J/(mol K)
Rotational constants (GHz): 4.245, 0.263, 0.255

23
OC/C=C/C=C/C=C\[C@H]1CO1 C9H12O2
H 0.380 -0.494 3.942
C 0.161 -0.101 0.519
H 1.705 1.779 -4.494
H -0.833 0.310 0.384
H -0.250 0.451 -4.382
O 1.646 0.999 -5.049
C -2.338 -0.175 4.180
H -1.963 -0.902 4.890
C -0.082 -0.239 2.996
C -1.456 0.275 3.098
H -1.928 0.636 2.193
H -3.410 -0.160 4.030
H 2.232 -0.643 -2.912
H 1.624 -0.795 1.937
C 0.484 -0.020 -1.923
C 0.777 0.076 -4.402
C 1.231 -0.238 -3.015
C 0.920 -0.314 -0.575
H -0.513 0.395 -2.039
C 0.618 -0.400 1.859
H 0.797 -0.816 -5.026
H 1.915 -0.729 -0.456
O -1.716 1.104 4.244

OC/C=C/C=C\C=C\[C@H]1CO1, C9H12O2:

Vibrational wavenumbers, cm⁻¹: 35, 52, 68, 96, 136, 156, 190, 203, 247, 327, 373, 382, 421, 466, 489, 538, 673, 772, 826, 854, 865, 873, 949, 960, 961, 992, 1015, 1027, 1065, 1096, 1120, 1144, 1161, 1172, 1193, 1215, 1247, 1273, 1280, 1297, 1315, 1349, 1367, 1410, 1420, 1464, 1512, 1528, 1630, 1695, 1696, 3020, 3092, 3108, 3139, 3149, 3151, 3157, 3159, 3168, 3175, 3204, 3834
Zero-point energy: 502 kJ/mol
Entropy at 298.15 K (vibrations below 60 cm^-1 counted as 60): 458.5 J/(mol K)
Rotational constants (GHz): 3.167, 0.282, 0.267

23
OC/C=C/C=C\C=C\[C@H]1CO1 C9H12O2
H 0.288 -0.887 3.823
O 0.758 1.260 -4.466
H -1.840 -2.314 3.887
H -0.057 3.186 -4.100
H 0.465 -3.730 3.162
C 0.558 1.470 -2.017
H -1.152 2.021 -5.008
C -1.047 -2.512 3.167
H -1.514 -2.817 2.227
C 0.338 0.778 -0.889
H -0.326 -0.079 -0.932
H 1.581 1.999 0.377
C -0.216 -1.291 2.951
H -0.700 0.249 -3.303
O -0.291 -3.577 3.733
H 1.226 2.325 -2.016
H -0.566 -1.135 0.900
C 0.758 0.477 1.551
C 0.936 1.128 0.382
C -0.057 -0.705 1.755
C -0.072 1.132 -3.300
C -0.335 2.161 -4.311
H 1.265 0.859 2.429

FCC1=CC1, C4H5F:

Vibrational wavenumbers, cm⁻¹: 103, 186, 267, 448, 710, 773, 978, 994, 1017, 1037, 1070, 1083, 1114, 1161, 1275, 1413, 1501, 1532, 1847, 3051, 3066, 3096, 3140, 3304
Zero-point energy: 204 kJ/mol
Entropy at 298.15 K (vibrations below 60 cm^-1 counted as 60): 306.7 J/(mol K)
Rotational constants (GHz): 15.952, 3.162, 2.732

10
FCC1=CC1 C4H5F
H 1.001 0.319 1.784
H -0.401 -1.792 -1.158
C -1.044 0.336 -0.821
H -1.658 1.021 -1.371
C -0.819 -1.101 -0.432
H 2.038 0.122 0.362
C -0.033 0.122 -0.046
F 1.265 1.954 0.647
C 1.122 0.583 0.733
H -1.472 -1.564 0.301